Bonds broken and formed (computed, isolated molecules, 298.15 K, bond dissociation enthalpies in kJ/mol, ±2 kJ/mol):

CN(C)c1nnon1 + C (methane) -> CN(C)C (trimethylamine) + c1nnon1: ΔH 58.5 kJ/mol
  broken: N-C in CN(C)c1nnon1 465.4, C-H in C (methane) 438.0
  formed: N-C in CN(C)C (trimethylamine) 329.9, C-H in c1nnon1 515.0